## Proton affinities, computed (gas phase, 298.15 K, ±0.02 eV)

### CCCC(C)CN(C)C

ion formed: atom | proton affinity (eV)
- CCCC(C)C[NH+](C)C: N | 10.077

### CCCC(C)COC

- CCCC(C)C[OH+]C: O | 8.566

### COC(=O)CC(C)CF

- COC(=[OH+])CC(C)CF: O | 8.943
- C[OH+]C(=O)CC(C)CF: O | 8.154

### COCC(C)CBr

- C[OH+]CC(C)CBr: O | 8.701

### COCC(C)CC(C)=O

- COCC(C)CC(C)=[OH+]: O | 9.523

### COCC(C)CC(C)C

- C[OH+]CC(C)CC(C)C: O | 8.583

### COCC(C)CCO

- C[OH+]CC(C)CCO: O | 9.366

### COCC(C)CCl

- C[OH+]CC(C)CCl: O | 8.700

### COCC(C)CF

- C[OH+]CC(C)CF: O | 8.735

### COCC(C)CN(C)C

- COCC(C)C[NH+](C)C: N | 10.463

### COCC(C)CSC

- C[OH+]CC(C)CSC: O | 9.100
- COCC(C)C[SH+]C: S | 9.051